Calculated vibrations (isolated molecules, harmonic)

O=C(O)[C@H]1CCC[C@@H](S)[C@@H]1S(=O)(=O)c1cnn[nH]1, C9H13N3O4S2:

Frequencies (harmonic, cm-1): 48, 49, 60, 82, 95, 129, 139, 157, 170, 177, 224, 253, 266, 292, 306, 325, 349, 355, 372, 388, 450, 495, 528, 557, 600, 637, 649, 666, 686, 745, 757, 759, 764, 857, 876, 876, 902, 938, 968, 984, 987, 1022, 1044, 1078, 1092, 1108, 1121, 1130, 1133, 1154, 1178, 1187, 1212, 1229, 1240, 1261, 1277, 1281, 1302, 1316, 1361, 1365, 1368, 1372, 1380, 1383, 1388, 1440, 1455, 1489, 1496, 1506, 1558, 1787, 2690, 3020, 3028, 3037, 3063, 3074, 3083, 3093, 3100, 3103, 3294, 3560, 3764
Zero-point energy: 148.0 kcal/mol
Entropy at 298.15 K (vibrations below 60 cm^-1 counted as 60): 550.6 J/(mol K)
Rotational constants (GHz): 0.475, 0.340, 0.247

C[Si](C)(C)CC(=O)OC(=O)CC(N)=O, C8H15NO4Si:

Frequencies (harmonic, cm-1): 24, 28, 33, 55, 73, 95, 117, 140, 155, 158, 171, 174, 189, 217, 225, 229, 264, 347, 401, 422, 446, 514, 556, 565, 572, 634, 665, 679, 684, 697, 706, 726, 730, 754, 805, 824, 854, 871, 875, 894, 909, 968, 988, 1098, 1111, 1148, 1157, 1204, 1258, 1294, 1300, 1306, 1334, 1379, 1453, 1456, 1456, 1461, 1465, 1470, 1473, 1476, 1632, 1772, 1805, 1822, 3026, 3029, 3030, 3072, 3088, 3107, 3113, 3114, 3115, 3115, 3116, 3141, 3191, 3576, 3716
Zero-point energy: 143.4 kcal/mol
Entropy at 298.15 K (vibrations below 60 cm^-1 counted as 60): 569.7 J/(mol K)
Rotational constants (GHz): 0.951, 0.365, 0.315

C=C[C@H](O/C=C/c1ccccc1)C(=C)C, C14H16O:

Frequencies (harmonic, cm-1): 30, 38, 69, 77, 87, 124, 149, 188, 203, 212, 250, 273, 337, 379, 407, 411, 467, 495, 520, 563, 591, 628, 654, 685, 706, 730, 761, 833, 850, 856, 884, 917, 927, 949, 953, 962, 986, 988, 1002, 1011, 1017, 1024, 1041, 1050, 1075, 1099, 1134, 1171, 1194, 1201, 1264, 1300, 1310, 1316, 1321, 1341, 1357, 1365, 1372, 1413, 1447, 1453, 1482, 1485, 1498, 1533, 1623, 1651, 1686, 1699, 1704, 3010, 3037, 3102, 3133, 3137, 3159, 3171, 3174, 3177, 3188, 3194, 3197, 3201, 3208, 3228, 3257
Zero-point energy: 163.5 kcal/mol
Entropy at 298.15 K (vibrations below 60 cm^-1 counted as 60): 511.3 J/(mol K)
Rotational constants (GHz): 1.373, 0.274, 0.244

C=C[C@H](O/C=C\c1ccccc1)C(=C)C, C14H16O:

Frequencies (harmonic, cm-1): 12, 30, 49, 74, 82, 93, 171, 179, 188, 204, 270, 288, 338, 390, 408, 412, 475, 510, 558, 572, 587, 626, 651, 706, 736, 742, 756, 792, 830, 851, 857, 926, 930, 934, 951, 968, 989, 996, 1004, 1014, 1017, 1037, 1045, 1052, 1077, 1105, 1113, 1158, 1172, 1204, 1226, 1289, 1300, 1320, 1321, 1335, 1355, 1363, 1415, 1448, 1453, 1457, 1483, 1484, 1501, 1532, 1621, 1650, 1693, 1704, 1706, 3000, 3036, 3100, 3134, 3141, 3157, 3161, 3170, 3170, 3181, 3186, 3192, 3205, 3230, 3234, 3255
Zero-point energy: 163.5 kcal/mol
Entropy at 298.15 K (vibrations below 60 cm^-1 counted as 60): 513.5 J/(mol K)
Rotational constants (GHz): 1.177, 0.312, 0.281

CP(C)CC(=O)/C=C(\O)Cl, C6H10ClO2P:

Frequencies (harmonic, cm-1): 24, 54, 90, 166, 177, 182, 215, 226, 252, 257, 306, 349, 398, 452, 564, 642, 654, 697, 727, 760, 784, 806, 841, 866, 923, 927, 970, 975, 1000, 1115, 1151, 1201, 1266, 1322, 1336, 1368, 1444, 1463, 1463, 1470, 1478, 1480, 1626, 1665, 2846, 3031, 3035, 3065, 3119, 3125, 3126, 3128, 3131, 3249
Zero-point energy: 95.8 kcal/mol
Entropy at 298.15 K (vibrations below 60 cm^-1 counted as 60): 450.5 J/(mol K)
Rotational constants (GHz): 1.976, 0.468, 0.429